## Calculated electron affinities of radicals (gas phase, 298.15 K, ±2 kJ/mol)

| radical | anion | electron affinity (kJ/mol) |
| --- | --- | --- |
| CSc1cc([N]C(C)=O)ccn1 | CSc1cc([N-]C(C)=O)ccn1 | 311 |
| [CH2]C(=O)Nc1ccnc(SC)c1 | [CH2-]C(=O)Nc1ccnc(SC)c1 | 219 |
| [CH2]S(=O)(=O)c1ccnc(SC)c1 | [CH2-]S(=O)(=O)c1ccnc(SC)c1 | 261 |
| CSc1ccnc(C([O])=O)c1 | CSc1ccnc(C(=O)[O-])c1 | 350 |
| [CH2]C(=O)c1cc(SC)ccn1 | [CH2-]C(=O)c1cc(SC)ccn1 | 204 |
| CSc1ccnc(C[NH])c1 | CSc1ccnc(C[NH-])c1 | 108 |